Conformers (calculated, isolated molecules, atoms numbered as in the SMILES, hydrogens last, machine-learned potential, ±0.4 kJ/mol)

**NN[C@H]1CC[C@](F)(NO)[C@H](N)O1**

| conformer | shape | relative energy (kJ/mol) |
| --- | --- | --- |
| 1 | H13-N1-N2-C3 81°; N1-N2-C3-C4 176°; C5-C6-N8-O9 -164°; C6-N8-O9-H22 -113°; C6-C10-N11-H24 -163°; N2 on C3 equatorial; F7 on C6 axial; N8 on C6 equatorial; N11 on C10 axial | 0.0 |
| 2 | H13-N1-N2-C3 -86°; N1-N2-C3-C4 -178°; C5-C6-N8-O9 -165°; C6-N8-O9-H22 -112°; C6-C10-N11-H24 85°; N2 on C3 equatorial; F7 on C6 axial; N8 on C6 equatorial; N11 on C10 axial | 11.1 |
| 3 | H13-N1-N2-C3 -36°; N1-N2-C3-C4 -74°; C5-C6-N8-O9 53°; C6-N8-O9-H22 -126°; C6-C10-N11-H24 168° | 11.2 |
| 4 | H13-N1-N2-C3 88°; N1-N2-C3-C4 69°; C5-C6-N8-O9 57°; C6-N8-O9-H22 -125°; C6-C10-N11-H24 56°; N2 on C3 axial; F7 on C6 equatorial; N8 on C6 axial; N11 on C10 equatorial | 20.2 |
| 5 | H13-N1-N2-C3 -87°; N1-N2-C3-C4 73°; C5-C6-N8-O9 61°; C6-N8-O9-H22 52°; C6-C10-N11-H24 57°; N2 on C3 axial; F7 on C6 equatorial; N8 on C6 axial; N11 on C10 equatorial | 23.2 |

**NN[C@H]1CC[C@](F)(NO)[C@@H](N)O1**

| conformer | shape | relative energy (kJ/mol) |
| --- | --- | --- |
| 1 | H13-N1-N2-C3 88°; N1-N2-C3-C4 -68°; C5-C6-N8-O9 166°; C6-N8-O9-H22 66°; C6-C10-N11-H24 -180°; N2 on C3 equatorial; F7 on C6 axial; N8 on C6 equatorial; N11 on C10 equatorial; hydrogen bond O9-H···N11 2.03 Å | 0.0 |
| 2 | H13-N1-N2-C3 -30°; N1-N2-C3-C4 -68°; C5-C6-N8-O9 -66°; C6-N8-O9-H22 126°; C6-C10-N11-H24 69°; N2 on C3 equatorial; F7 on C6 axial; N8 on C6 equatorial; N11 on C10 equatorial | 3.8 |
| 3 | H13-N1-N2-C3 -86°; N1-N2-C3-C4 -177°; C5-C6-N8-O9 21°; C6-N8-O9-H22 117°; C6-C10-N11-H24 176°; N2 on C3 equatorial; F7 on C6 axial; N8 on C6 equatorial; N11 on C10 equatorial | 7.2 |
| 4 | H13-N1-N2-C3 162°; N1-N2-C3-C4 -61°; C5-C6-N8-O9 -66°; C6-N8-O9-H22 125°; C6-C10-N11-H24 68°; N2 on C3 equatorial; F7 on C6 axial; N8 on C6 equatorial; N11 on C10 equatorial | 7.6 |

**NN[C@H]1CC[C@@](F)(NO)[C@H](N)O1**

| conformer | shape | relative energy (kJ/mol) |
| --- | --- | --- |
| 1 | H13-N1-N2-C3 32°; N1-N2-C3-C4 -178°; C5-C6-N8-O9 -34°; C6-N8-O9-H22 -115°; C6-C10-N11-H24 45°; N2 on C3 equatorial; F7 on C6 equatorial; N8 on C6 axial; N11 on C10 axial | 0.0 |
| 2 | H13-N1-N2-C3 32°; N1-N2-C3-C4 -179°; C5-C6-N8-O9 174°; C6-N8-O9-H22 111°; C6-C10-N11-H24 165°; N2 on C3 equatorial; F7 on C6 equatorial; N8 on C6 axial; N11 on C10 axial | 4.4 |
| 3 | H13-N1-N2-C3 -92°; N1-N2-C3-C4 -173°; C5-C6-N8-O9 -178°; C6-N8-O9-H22 -40°; C6-C10-N11-H24 -64°; N2 on C3 axial; F7 on C6 axial; N8 on C6 equatorial; N11 on C10 equatorial; hydrogen bond N1-H···O12 2.30 Å; hydrogen bond O9-H···N11 1.91 Å | 13.4 |
| 4 | H13-N1-N2-C3 31°; N1-N2-C3-C4 78°; C5-C6-N8-O9 -36°; C6-N8-O9-H22 -116°; C6-C10-N11-H24 45°; N2 on C3 equatorial; F7 on C6 equatorial; N8 on C6 axial; N11 on C10 axial | 18.5 |
| 5 | H13-N1-N2-C3 -80°; N1-N2-C3-C4 -64°; C5-C6-N8-O9 -54°; C6-N8-O9-H22 125°; C6-C10-N11-H24 -50° | 28.9 |

**NN[C@H]1CC[C@@](F)(NO)[C@@H](N)O1**

| conformer | shape | relative energy (kJ/mol) |
| --- | --- | --- |
| 1 | H13-N1-N2-C3 -87°; N1-N2-C3-C4 -176°; C5-C6-N8-O9 -42°; C6-N8-O9-H22 -113°; C6-C10-N11-H24 -86°; N2 on C3 equatorial; F7 on C6 equatorial; N8 on C6 axial; N11 on C10 equatorial | 0.0 |
| 2 | H13-N1-N2-C3 -86°; N1-N2-C3-C4 -178°; C5-C6-N8-O9 -178°; C6-N8-O9-H22 -86°; C6-C10-N11-H24 58°; hydrogen bond O9-H···N11 2.13 Å | 0.2 |
| 3 | H13-N1-N2-C3 77°; N1-N2-C3-C4 176°; C5-C6-N8-O9 -42°; C6-N8-O9-H22 -112°; C6-C10-N11-H24 -97°; N2 on C3 equatorial; F7 on C6 equatorial; N8 on C6 axial; N11 on C10 equatorial | 3.3 |
| 4 | H13-N1-N2-C3 -85°; N1-N2-C3-C4 -176°; C5-C6-N8-O9 -170°; C6-N8-O9-H22 -81°; C6-C10-N11-H24 -171°; N2 on C3 equatorial; F7 on C6 equatorial; N8 on C6 axial; N11 on C10 equatorial; hydrogen bond O9-H···N11 2.17 Å | 4.0 |
| 5 | H13-N1-N2-C3 -162°; N1-N2-C3-C4 179°; C5-C6-N8-O9 -54°; C6-N8-O9-H22 125°; C6-C10-N11-H24 -171° | 7.6 |